Computed acidities (gas phase, 298.15 K, ±0.5 kcal/mol)

C=CNC(=O)c1ccco1:

ion formed	atom	deprotonation enthalpy (kcal/mol)
C=C[N-]C(=O)c1ccco1	N	348.9

C=CNCc1nncs1:

ion formed	atom	deprotonation enthalpy (kcal/mol)
C=C[N-]Cc1nncs1	N	356.9

C=CNNc1cc[nH]c1:

ion formed	atom	deprotonation enthalpy (kcal/mol)
C=CNNc1cc[n-]c1	N	353.7
C=C[N-]Nc1cc[nH]c1	N	366.5
C=CN[N-]c1cc[nH]c1	N	368.5

C=CNS(=O)(=O)c1nnon1:

ion formed	atom	deprotonation enthalpy (kcal/mol)
C=C[N-]S(=O)(=O)c1nnon1	N	320.6

C=COB(O)c1ncc(NN)cc1C#Cc1[nH]nnc1CCO:

ion formed	atom	deprotonation enthalpy (kcal/mol)
C=COB(O)c1ncc(NN)cc1C#Cc1[n-]nnc1CCO	N	326.0
C=COB(O)c1ncc([N-]N)cc1C#Cc1[nH]nnc1CCO	N	334.6
C=COB([O-])c1ncc(NN)cc1C#Cc1[nH]nnc1CCO	O	336.1
C=COB(O)c1ncc(N[NH-])cc1C#Cc1[nH]nnc1CCO	N	355.2

C=COC(=O)CC(COC(F)(F)F)c1nc(B(O)O)no1:

ion formed	atom	deprotonation enthalpy (kcal/mol)
C=COC(=O)[CH-]C(COC(F)(F)F)c1nc(B(O)O)no1	C	340.1
C=COC(=O)CC(COC(F)(F)F)c1nc(B([O-])O)no1	O	345.9